Bond strengths, calculated (gas phase, 298.15 K, some bonds left out, machine-learned potential, ±0.5 kcal/mol)

CS(=O)c1ccco1

bond: radicals formed | bond dissociation enthalpy (kcal/mol)
C-S: [CH3] + O=[S]c1ccco1 | 51.1
C-S: C[S]=O + [c]1ccco1 | 69.8
C-H: [CH2]S(=O)c1ccco1 + [H] | 102.8
C-H: CS(=O)c1c[c]co1 + [H] | 120.0
C-H: CS(=O)c1cc[c]o1 + [H] | 120.0
C-H: CS(=O)c1[c]cco1 + [H] | 121.1

CSc1ccc(-c2ccc(F)cc2)o1

C-S: [CH3] + Fc1ccc(-c2ccc([S])o2)cc1 | 57.7
C-S: C[S] + Fc1ccc(-c2cc[c]o2)cc1 | 94.3
C-H: [CH2]Sc1ccc(-c2ccc(F)cc2)o1 + [H] | 95.6
C-H: CSc1ccc(-c2[c]cc(F)cc2)o1 + [H] | 114.2
C-H: CSc1ccc(-c2c[c]c(F)cc2)o1 + [H] | 115.3
C-H: CSc1c[c]c(-c2ccc(F)cc2)o1 + [H] | 119.3
C-H: CSc1[c]cc(-c2ccc(F)cc2)o1 + [H] | 120.2
C-F: CSc1ccc(-c2cc[c]cc2)o1 + [F] | 126.7
C-C: CSc1cc[c]o1 + Fc1cc[c]cc1 | 127.9

CSc1ccc(Br)o1

C-S: [CH3] + [S]c1ccc(Br)o1 | 58.2
C-Br: CSc1cc[c]o1 + [Br] | 84.0
C-S: C[S] + Brc1cc[c]o1 | 93.0
C-H: [CH2]Sc1ccc(Br)o1 + [H] | 95.0
C-H: CSc1[c]cc(Br)o1 + [H] | 118.7
C-H: CSc1c[c]c(Br)o1 + [H] | 119.4

CSc1ccc(C#N)o1

C-S: [CH3] + N#Cc1ccc([S])o1 | 61.6
C-S: C[S] + N#Cc1cc[c]o1 | 93.7
C-H: [CH2]Sc1ccc(C#N)o1 + [H] | 95.6
C-H: CSc1c[c]c(C#N)o1 + [H] | 120.2
C-H: CSc1[c]cc(C#N)o1 + [H] | 120.8
C-C: CSc1cc[c]o1 + [C]#N | 137.3

CSc1ccc(C(=O)O)o1

C-S: [CH3] + O=C(O)c1ccc([S])o1 | 61.7
C-S: C[S] + O=C(O)c1cc[c]o1 | 93.8
C-H: [CH2]Sc1ccc(C(=O)O)o1 + [H] | 95.6
C-O: CSc1ccc([C]=O)o1 + [OH] | 108.4
O-H: CSc1ccc(C([O])=O)o1 + [H] | 110.5
C-C: CSc1cc[c]o1 + O=[C]O | 112.2
C-H: CSc1c[c]c(C(=O)O)o1 + [H] | 120.5
C-H: CSc1[c]cc(C(=O)O)o1 + [H] | 120.7

CSc1ccc(C(C)=O)o1

C-S: [CH3] + CC(=O)c1ccc([S])o1 | 60.0
C-C: CSc1ccc([C]=O)o1 + [CH3] | 86.3
C-S: C[S] + CC(=O)c1cc[c]o1 | 93.1
C-H: [CH2]Sc1ccc(C(C)=O)o1 + [H] | 95.3
C-H: [CH2]C(=O)c1ccc(SC)o1 + [H] | 96.2
C-C: CSc1cc[c]o1 + C[C]=O | 105.6
C-H: CSc1c[c]c(C(C)=O)o1 + [H] | 120.1
C-H: CSc1[c]cc(C(C)=O)o1 + [H] | 120.3

CSc1ccc(C(N)=O)o1

C-S: [CH3] + NC(=O)c1ccc([S])o1 | 59.5
C-S: C[S] + NC(=O)c1cc[c]o1 | 93.1
C-H: [CH2]Sc1ccc(C(N)=O)o1 + [H] | 95.3
C-N: CSc1ccc([C]=O)o1 + [NH2] | 99.8
C-C: CSc1cc[c]o1 + N[C]=O | 108.8
C-H: CSc1[c]cc(C(N)=O)o1 + [H] | 120.4
C-H: CSc1c[c]c(C(N)=O)o1 + [H] | 121.0

CSc1ccc(C)o1

C-S: [CH3] + Cc1ccc([S])o1 | 57.3
C-H: [CH2]c1ccc(SC)o1 + [H] | 84.9
C-S: C[S] + Cc1cc[c]o1 | 92.5
C-H: [CH2]Sc1ccc(C)o1 + [H] | 94.6
C-C: CSc1cc[c]o1 + [CH3] | 111.1
C-H: CSc1c[c]c(C)o1 + [H] | 118.2
C-H: CSc1[c]cc(C)o1 + [H] | 118.7